## Bonds broken and formed, computed (gas phase, 298.15 K, bond dissociation enthalpies in kcal/mol, ±0.6 kcal/mol)

COC(=O)c1cccnc1C(C)=O + N (ammonia) -> COC(=O)c1cccnc1C(N)=O + C (methane); broken C-C in COC(=O)c1cccnc1C(C)=O 83.0, N-H in N (ammonia) 107.2; formed C-N in COC(=O)c1cccnc1C(N)=O 99.1, C-H in C (methane) 104.7; ΔH 190.2 - 203.8 = -13.6 kcal/mol

COC(=O)c1cccnc1C(F)(F)F + Cl (hydrogen chloride) -> CCl (chloromethane) + O=C(O)c1cccnc1C(F)(F)F; broken C-O in COC(=O)c1cccnc1C(F)(F)F 89.3, Cl-H in Cl (hydrogen chloride) 103.0; formed C-Cl in CCl (chloromethane) 83.6, O-H in O=C(O)c1cccnc1C(F)(F)F 110.2; ΔH 192.3 - 193.8 = -1.5 kcal/mol